Calculated positions (Å), displacements from the relaxed shape (Å), forces (eV/Å, ±0.009) and work on the way back, half of force times distance (eV), distorted molecules. Atoms in the order of the SMILES, hydrogens last

## FC/C=C\c1cccc(F)c1

19
positions, displacements, forces, work
F -1.712 2.792 -0.293 0.000 0.000 0.000 -0.094 0.071 0.085 0.000
C -1.116 2.064 -1.329 0.000 0.000 0.000 -5.938 0.555 -1.479 0.000
C -1.779 0.737 -1.488 0.000 0.000 0.000 -0.150 -0.003 -0.084 0.000
C -1.353 -0.407 -0.935 0.000 0.000 0.000 -0.003 0.036 -0.017 0.000
C -0.210 -0.576 -0.024 0.000 0.000 0.000 0.008 0.015 0.001 0.000
C 0.098 0.357 0.971 0.000 0.000 0.000 0.016 -0.002 -0.001 0.000
C 1.190 0.154 1.809 0.000 0.000 0.000 -0.011 0.035 0.009 0.000
C 1.988 -0.976 1.679 0.000 0.000 0.000 -0.008 -0.030 -0.029 0.000
C 1.655 -1.896 0.700 0.000 0.000 0.000 0.019 0.011 0.030 0.000
F 2.408 -3.000 0.568 0.000 0.000 0.000 -0.011 0.010 -0.006 0.000
C 0.575 -1.726 -0.143 0.000 0.000 0.000 0.014 -0.042 -0.008 0.000
H -1.223 2.662 -2.232 0.000 0.000 0.000 -0.090 -0.009 -0.030 0.000
H -0.188 1.970 -1.114 -0.126 0.012 -0.029 6.240 -0.620 1.499 0.419
H -2.656 0.705 -2.122 0.000 0.000 0.000 0.018 -0.026 0.029 0.000
H -1.884 -1.317 -1.189 0.000 0.000 0.000 -0.005 -0.014 0.001 0.000
H -0.533 1.223 1.107 0.000 0.000 0.000 0.001 0.006 -0.001 0.000
H 1.415 0.880 2.578 0.000 0.000 0.000 -0.003 -0.012 -0.008 0.000
H 2.838 -1.157 2.319 0.000 0.000 0.000 -0.003 0.005 0.003 0.000
H 0.358 -2.479 -0.889 0.000 0.000 0.000 -0.001 0.016 0.007 0.000

Sum of the work: 0.419 eV. Energy above the relaxed shape: 0.370 eV

## C=C[C@H](S/C=C\[S@](C)=O)S(C)(=O)=O

25
positions, displacements, forces, work
C 2.194 2.654 1.885 0.000 0.000 0.000 -0.043 0.025 -0.009 0.000
C 1.920 1.560 1.179 0.000 0.000 0.000 0.001 -0.029 0.003 0.000
C 0.630 1.363 0.446 0.000 0.000 0.000 0.000 0.045 -0.026 0.000
S 0.159 -0.377 0.593 0.000 0.000 0.000 0.075 0.084 -0.065 0.000
C -1.537 -0.316 0.159 0.000 0.000 0.000 -0.031 0.535 -0.256 0.000
C -2.388 -1.319 0.393 0.000 0.000 0.000 0.574 0.857 -0.848 0.000
S -1.696 -2.721 1.079 0.222 0.068 -0.182 -5.375 -1.945 4.755 1.095
C -2.062 -3.885 -0.157 0.000 0.000 0.000 0.660 -0.310 -1.269 0.000
O -3.033 -3.130 2.172 0.000 0.000 0.000 4.007 1.102 -2.477 0.000
S 0.750 1.930 -1.274 0.000 0.000 0.000 0.046 0.045 0.000 0.000
C 2.076 0.988 -1.956 0.000 0.000 0.000 -0.023 -0.018 0.015 0.000
O 1.139 3.309 -1.228 0.000 0.000 0.000 -0.017 -0.033 0.005 0.000
O -0.463 1.556 -1.943 0.000 0.000 0.000 -0.026 -0.023 -0.006 0.000
H 1.483 3.465 1.962 0.000 0.000 0.000 0.015 -0.012 0.003 0.000
H 3.140 2.764 2.391 0.000 0.000 0.000 0.015 -0.001 0.006 0.000
H 2.646 0.758 1.104 0.000 0.000 0.000 0.007 -0.006 -0.001 0.000
H -0.153 2.008 0.849 0.000 0.000 0.000 -0.003 -0.001 0.005 0.000
H -1.853 0.569 -0.376 0.000 0.000 0.000 -0.015 0.131 0.159 0.000
H -3.430 -1.262 0.105 0.000 0.000 0.000 0.073 -0.342 0.183 0.000
H -1.855 -4.891 0.201 0.000 0.000 0.000 0.067 0.153 0.157 0.000
H -1.332 -3.591 -0.911 0.000 0.000 0.000 -0.083 -0.510 -0.627 0.000
H -3.077 -3.823 -0.544 0.000 0.000 0.000 0.056 0.230 0.311 0.000
H 2.998 1.254 -1.449 0.000 0.000 0.000 0.010 0.000 0.003 0.000
H 2.121 1.276 -3.003 0.000 0.000 0.000 0.002 0.002 -0.011 0.000
H 1.847 -0.070 -1.859 0.000 0.000 0.000 0.009 0.021 -0.008 0.000

Sum of the work: 1.095 eV. Energy above the relaxed shape: 1.448 eV